**Geometry and vibrations, computed (gas phase, Å, at the energy minimum)**

N#Cc1cnccc1-c1ccccc1, C12H8N2

22
N#Cc1cnccc1-c1ccccc1
C -1.694 2.693 1.094
C 1.442 -2.924 0.438
H 0.447 -1.664 1.857
H 1.007 1.796 -0.740
C 0.898 -1.030 -1.416
C 0.131 1.688 -0.117
H 1.676 -3.692 1.163
N 0.454 0.597 -3.384
C -0.282 0.420 0.293
C -2.111 1.432 1.508
H -2.242 3.572 1.399
C 0.747 -1.789 0.827
H -1.742 -0.678 1.423
H -2.987 1.328 2.132
C -1.407 0.303 1.114
H 1.921 -2.391 -2.723
N 1.866 -3.148 -0.810
C 0.456 -0.795 -0.106
C -0.570 2.818 0.285
H -0.238 3.794 -0.036
C 0.640 -0.118 -2.491
C 1.589 -2.210 -1.709

Vibrational wavenumbers, cm⁻¹: 55, 82, 103, 144, 161, 270, 296, 342, 366, 411, 469, 520, 541, 589, 595, 625, 632, 709, 737, 755, 792, 813, 859, 862, 940, 958, 991, 1005, 1010, 1017, 1036, 1064, 1075, 1105, 1176, 1198, 1205, 1210, 1257, 1296, 1314, 1338, 1361, 1435, 1480, 1514, 1544, 1589, 1628, 1634, 1655, 2279, 3181, 3182, 3185, 3190, 3198, 3206, 3206, 3214
Zero-point energy: 4.563 eV
Entropy at 298.15 K (vibrations below 60 cm^-1 counted as 60): 429.4 J/(mol K)
Rotational constants (GHz): 1.315, 0.528, 0.400

C[Si](C)(C)O[C@H]1CC[C@H]2CN[C@@H]3CCOC[C@H]3[C@@]2(B(O)O)C1, C15H30BNO4Si

52
C[Si](C)(C)O[C@H]1CC[C@H]2CN[C@@H]3CCOC[C@H]3[C@@]2(B(O)O)C1
C -0.782 -1.081 -0.368
C 1.051 2.279 0.541
C -0.591 -3.639 -3.586
H 2.772 1.003 0.647
C -0.072 1.195 0.507
H -0.057 -2.111 1.353
H -0.613 1.489 2.585
H -2.284 -0.039 1.715
H -2.007 -5.562 -1.385
H -3.547 -2.354 -1.180
H -1.832 2.805 1.697
O 2.749 3.235 -0.976
H -3.065 -1.626 -2.714
H 4.113 4.412 -0.069
C -1.308 -0.452 1.992
O -0.371 -2.114 -1.248
C -3.073 -2.555 -2.142
C 0.269 0.017 -0.424
H 1.233 -0.430 -0.169
H 0.879 -0.092 3.597
H -0.590 -2.763 -4.235
C -0.972 -1.601 1.046
B -1.372 1.959 -0.005
H 4.337 2.566 1.383
H -1.733 -0.664 -0.719
H -1.772 -2.345 1.063
H 0.742 3.696 -1.073
H -0.413 -5.185 -0.731
H -1.863 -4.597 0.083
H 0.676 3.101 1.163
C 2.322 1.808 1.243
C -0.266 0.665 1.949
H -1.137 -4.437 -4.093
H -1.409 -0.823 3.015
C 3.323 2.964 1.351
H -3.704 -3.270 -2.674
Si -1.351 -3.243 -1.939
C 1.057 0.226 2.568
H -2.486 2.426 -1.517
C 3.170 3.931 0.180
C -1.416 -4.787 -0.894
H 1.237 2.097 -1.630
H 0.334 0.345 -1.459
H 1.467 -0.634 2.024
H 2.822 1.105 3.082
O -1.728 1.870 -1.318
H 3.139 3.488 2.292
H 2.444 4.718 0.418
H 0.442 -3.965 -3.463
N 1.976 1.356 2.587
C 1.391 2.840 -0.853
O -2.131 2.776 0.787

Vibrational wavenumbers, cm⁻¹: 9, 30, 39, 42, 66, 80, 111, 113, 118, 141, 144, 158, 168, 176, 185, 195, 218, 243, 257, 270, 280, 289, 310, 314, 323, 346, 378, 394, 424, 444, 460, 468, 493, 528, 531, 552, 559, 592, 614, 623, 664, 670, 689, 698, 704, 741, 764, 773, 794, 801, 812, 834, 863, 867, 877, 884, 909, 916, 938, 961, 966, 992, 1006, 1014, 1018, 1025, 1036, 1063, 1071, 1087, 1101, 1112, 1137, 1144, 1152, 1163, 1185, 1186, 1188, 1200, 1236, 1252, 1259, 1279, 1280, 1288, 1289, 1294, 1299, 1314, 1321, 1331, 1346, 1349, 1358, 1366, 1378, 1382, 1386, 1394, 1397, 1406, 1410, 1418, 1426, 1439, 1455, 1459, 1460, 1468, 1469, 1477, 1486, 1489, 1494, 1496, 1505, 1508, 1518, 1520, 2962, 2975, 2981, 2988, 2989, 2999, 3004, 3015, 3024, 3026, 3030, 3036, 3039, 3050, 3061, 3066, 3084, 3088, 3104, 3107, 3110, 3111, 3112, 3113, 3114, 3119, 3138, 3512, 3844, 3874
Zero-point energy: 12.340 eV
Entropy at 298.15 K (vibrations below 60 cm^-1 counted as 60): 678.6 J/(mol K)
Rotational constants (GHz): 0.435, 0.147, 0.145

O=[N+]([O-])[C@H]1C[C@@H]1/C=C\CF, C6H8FNO2

18
O=[N+]([O-])[C@H]1C[C@@H]1/C=C\CF
H 1.276 -0.274 -2.823
H 1.766 0.780 -0.763
H 0.314 2.143 0.972
C -0.044 1.182 1.299
C -0.493 -1.409 -2.245
O -1.855 0.283 2.407
H 1.936 0.347 1.748
F -0.001 -2.563 -2.844
C 0.169 -0.052 0.454
H -1.204 -0.966 -2.943
O -1.807 2.426 2.060
C 0.883 0.109 1.765
N -1.335 1.303 1.977
H -1.022 -1.707 -1.343
H -0.665 -0.736 0.478
C 0.637 -0.479 -1.974
C 0.913 0.111 -0.808
H 0.533 -0.497 2.585

Vibrational wavenumbers, cm⁻¹: 29, 46, 69, 121, 162, 248, 278, 343, 377, 467, 528, 604, 688, 735, 757, 852, 882, 910, 982, 985, 1002, 1012, 1045, 1075, 1083, 1109, 1138, 1188, 1224, 1272, 1291, 1303, 1374, 1401, 1415, 1465, 1484, 1516, 1609, 1720, 3061, 3124, 3146, 3156, 3181, 3207, 3244, 3260
Zero-point energy: 3.792 eV
Entropy at 298.15 K (vibrations below 60 cm^-1 counted as 60): 416.3 J/(mol K)
Rotational constants (GHz): 2.807, 0.556, 0.529

CC(=O)Nc1cccc(Oc2ccccc2C)c1, C15H15NO2

33
CC(=O)Nc1cccc(Oc2ccccc2C)c1
C 4.481 0.780 0.318
H -1.708 -3.087 0.116
C -0.250 0.842 -3.495
C -1.037 -0.163 -1.474
H -3.110 1.513 0.355
C 1.017 0.965 -2.943
O 2.369 -0.098 1.002
C -1.690 -2.671 2.238
H -1.547 -3.701 2.529
H 4.510 1.738 0.833
H -2.460 2.066 1.906
H -0.430 1.193 -4.501
H 0.416 -0.414 0.104
H 3.210 1.082 -1.783
H 1.821 1.410 -3.515
C 3.036 0.391 0.111
C 1.252 0.514 -1.644
H -2.284 0.183 -3.175
N 2.557 0.668 -1.143
C -2.065 0.010 1.473
H -2.047 0.423 3.569
C -1.958 -1.012 0.528
C -1.783 -1.674 3.201
C -1.778 -2.337 0.891
C -1.970 -0.350 2.815
C -1.289 0.282 -2.767
H -1.711 -1.924 4.249
C -2.270 1.432 1.044
H 5.039 0.865 -0.612
O -2.105 -0.713 -0.817
C 0.225 -0.063 -0.896
H 4.948 0.038 0.958
H -1.389 1.813 0.525

Vibrational wavenumbers, cm⁻¹: 17, 32, 39, 46, 50, 87, 111, 129, 182, 209, 258, 267, 289, 321, 342, 369, 447, 454, 464, 511, 528, 538, 550, 593, 601, 630, 640, 675, 700, 727, 745, 783, 789, 798, 870, 874, 878, 907, 957, 967, 979, 986, 995, 1007, 1014, 1034, 1056, 1059, 1066, 1109, 1132, 1171, 1172, 1190, 1214, 1259, 1265, 1294, 1307, 1319, 1323, 1354, 1405, 1418, 1470, 1478, 1481, 1489, 1499, 1508, 1521, 1529, 1568, 1630, 1651, 1651, 1661, 1760, 3039, 3055, 3104, 3132, 3132, 3161, 3173, 3176, 3190, 3197, 3202, 3212, 3215, 3249, 3640
Zero-point energy: 7.270 eV
Entropy at 298.15 K (vibrations below 60 cm^-1 counted as 60): 548.2 J/(mol K)
Rotational constants (GHz): 0.561, 0.324, 0.239